**Conformers (calculated, gas phase, atoms numbered as in the SMILES, hydrogens last, from a machine-learned potential, ±0.1 kcal/mol)**

**O=S(=O)(NCCl)c1cccc(-c2ccccc2)c1**

{"conformer": "1", "shape": "O1-S2-N4-C5 37°; S2-N4-C5-Cl6 85°; O1-S2-C7-C8 158°; C10-C11-C12-C13 -39°", "delta_e_kcal_per_mol": 0.00}
{"conformer": "2", "shape": "O1-S2-N4-C5 -175°; S2-N4-C5-Cl6 -84°; O1-S2-C7-C8 -33°; C10-C11-C12-C13 -39°", "delta_e_kcal_per_mol": 0.32}
{"conformer": "3", "shape": "O1-S2-N4-C5 -47°; S2-N4-C5-Cl6 150°; O1-S2-C7-C8 22°; C10-C11-C12-C13 -142°", "delta_e_kcal_per_mol": 3.64}
{"conformer": "4", "shape": "O1-S2-N4-C5 179°; S2-N4-C5-Cl6 158°; O1-S2-C7-C8 -26°; C10-C11-C12-C13 -144°", "delta_e_kcal_per_mol": 3.84}
{"conformer": "5", "shape": "O1-S2-N4-C5 -180°; S2-N4-C5-Cl6 152°; O1-S2-C7-C8 159°; C10-C11-C12-C13 -37°", "delta_e_kcal_per_mol": 3.93}

**O=S(=O)(NCCl)c1cccc(C(F)(F)F)c1**

{"conformer": "1", "shape": "O1-S2-N4-C5 172°; S2-N4-C5-Cl6 84°; O1-S2-C7-C8 -148°; C10-C11-C12-F13 -53°", "delta_e_kcal_per_mol": 0.00}
{"conformer": "2", "shape": "O1-S2-N4-C5 -173°; S2-N4-C5-Cl6 -86°; O1-S2-C7-C8 -28°; C10-C11-C12-F13 -71°", "delta_e_kcal_per_mol": 0.03}
{"conformer": "3", "shape": "O1-S2-N4-C5 40°; S2-N4-C5-Cl6 83°; O1-S2-C7-C8 -15°; C10-C11-C12-F13 163°", "delta_e_kcal_per_mol": 0.04}
{"conformer": "4", "shape": "O1-S2-N4-C5 -41°; S2-N4-C5-Cl6 -85°; O1-S2-C7-C8 -164°; C10-C11-C12-F13 -128°", "delta_e_kcal_per_mol": 0.08}

**O=S(=O)(NCCl)c1cccc(CO)c1**

{"conformer": "1", "shape": "O1-S2-N4-C5 40°; S2-N4-C5-Cl6 86°; O1-S2-C7-C8 -19°; C10-C11-C12-O13 13°; C11-C12-O13-H23 -179°", "delta_e_kcal_per_mol": 0.00}
{"conformer": "2", "shape": "O1-S2-N4-C5 -176°; S2-N4-C5-Cl6 -87°; O1-S2-C7-C8 -29°; C10-C11-C12-O13 176°; C11-C12-O13-H23 178°", "delta_e_kcal_per_mol": 0.13}
{"conformer": "3", "shape": "O1-S2-N4-C5 -180°; S2-N4-C5-Cl6 -154°; O1-S2-C7-C8 26°; C10-C11-C12-O13 42°; C11-C12-O13-H23 62°", "delta_e_kcal_per_mol": 2.94}
{"conformer": "4", "shape": "O1-S2-N4-C5 -178°; S2-N4-C5-Cl6 146°; O1-S2-C7-C8 160°; C10-C11-C12-O13 12°; C11-C12-O13-H23 -176°", "delta_e_kcal_per_mol": 3.10}
{"conformer": "5", "shape": "O1-S2-N4-C5 -180°; S2-N4-C5-Cl6 155°; O1-S2-C7-C8 161°; C10-C11-C12-O13 2°; C11-C12-O13-H23 -176°", "delta_e_kcal_per_mol": 3.11}

**O=S(=O)(NCCl)c1cccc(O)c1**

{"conformer": "1", "shape": "O1-S2-N4-C5 -43°; S2-N4-C5-Cl6 -87°; O1-S2-C7-C8 18°; C10-C11-O12-H20 -179°", "delta_e_kcal_per_mol": 0.00}
{"conformer": "2", "shape": "O1-S2-N4-C5 174°; S2-N4-C5-Cl6 85°; O1-S2-C7-C8 -149°; C10-C11-O12-H20 0°", "delta_e_kcal_per_mol": 0.22}
{"conformer": "3", "shape": "O1-S2-N4-C5 42°; S2-N4-C5-Cl6 86°; O1-S2-C7-C8 167°; C10-C11-O12-H20 1°", "delta_e_kcal_per_mol": 0.25}
{"conformer": "4", "shape": "O1-S2-N4-C5 47°; S2-N4-C5-Cl6 -157°; O1-S2-C7-C8 -26°; C10-C11-O12-H20 178°", "delta_e_kcal_per_mol": 3.10}

**O=S(=O)(NCCl)c1cccc(S)c1**

{"conformer": "1", "shape": "O1-S2-N4-C5 170°; S2-N4-C5-Cl6 84°; O1-S2-C7-C8 29°; C10-C11-S12-H20 179°", "delta_e_kcal_per_mol": 0.00}
{"conformer": "2", "shape": "O1-S2-N4-C5 -41°; S2-N4-C5-Cl6 -85°; O1-S2-C7-C8 17°; C10-C11-S12-H20 -177°", "delta_e_kcal_per_mol": 0.21}
{"conformer": "3", "shape": "O1-S2-N4-C5 -173°; S2-N4-C5-Cl6 -85°; O1-S2-C7-C8 150°; C10-C11-S12-H20 0°", "delta_e_kcal_per_mol": 0.34}
{"conformer": "4", "shape": "O1-S2-N4-C5 -47°; S2-N4-C5-Cl6 151°; O1-S2-C7-C8 -160°; C10-C11-S12-H20 178°", "delta_e_kcal_per_mol": 3.46}

**O=S(=O)(NCCl)c1ccccc1**

{"conformer": "1", "shape": "O1-S2-N4-C5 -173°; S2-N4-C5-Cl6 -85°; O1-S2-C7-C8 150°", "delta_e_kcal_per_mol": 0.00}
{"conformer": "2", "shape": "O1-S2-N4-C5 179°; S2-N4-C5-Cl6 159°; O1-S2-C7-C8 -23°", "delta_e_kcal_per_mol": 3.35}